Reaction enthalpies from bond strengths (computed, isolated molecules, 298.15 K, bond dissociation enthalpies in kcal/mol, machine-learned potential, ±0.6 kcal/mol)

C=C(c1ccc(F)cc1)C1CO1 + N (ammonia) -> NF + C=C(c1ccccc1)C1CO1: ΔH 52.1 kcal/mol
  broken: F-C in C=C(c1ccc(F)cc1)C1CO1 126.6, N-H in N (ammonia) 107.2
  formed: F-N in NF 69.7, C-H in C=C(c1ccccc1)C1CO1 112.0